**Calculated bond lengths and angles of O=NOCC1CC1 (isolated molecules, atoms numbered as in the SMILES, hydrogens last)**

| bond | length (Å) |
| --- | --- |
| O1=N2 | 1.173 |
| N2-O3 | 1.413 |
| O3-C4 | 1.438 |
| C4-C5 | 1.494 |
| C5-C6 | 1.501 |
| C6-C7 | 1.503 |
| C7-C5 | 1.503 |

| angle | value (degrees) |
| --- | --- |
| O1-N2-O3 | 111.0 |
| N2-O3-C4 | 109.2 |
| O3-C4-C5 | 111.6 |
| C4-C5-C6 | 118.6 |
| C4-C5-C7 | 117.9 |
| C6-C5-C7 | 60.1 |
| C5-C6-C7 | 60.0 |
| C6-C7-C5 | 59.9 |